## Enthalpies of homolysis, calculated (isolated molecules, 298.15 K, ±2 kJ/mol)

### COC(=O)c1cnc(C(C)C)nc1

{"bond": "C-C", "radicals_formed": "C[CH]c1ncc(C(=O)OC)cn1 + [CH3]", "enthalpy_of_homolysis_kj_per_mol": 323}
{"bond": "C-H", "radicals_formed": "COC(=O)c1cnc([C](C)C)nc1 + [H]", "enthalpy_of_homolysis_kj_per_mol": 355}
{"bond": "C-O", "radicals_formed": "[CH3] + CC(C)c1ncc(C([O])=O)cn1", "enthalpy_of_homolysis_kj_per_mol": 374}
{"bond": "C-H", "radicals_formed": "[CH2]OC(=O)c1cnc(C(C)C)nc1 + [H]", "enthalpy_of_homolysis_kj_per_mol": 417}
{"bond": "C-C", "radicals_formed": "COC(=O)c1cn[c]nc1 + C[CH]C", "enthalpy_of_homolysis_kj_per_mol": 424}
{"bond": "C-O", "radicals_formed": "C[O] + CC(C)c1ncc([C]=O)cn1", "enthalpy_of_homolysis_kj_per_mol": 424}
{"bond": "C-H", "radicals_formed": "[CH2]C(C)c1ncc(C(=O)OC)cn1 + [H]", "enthalpy_of_homolysis_kj_per_mol": 428}
{"bond": "C-H", "radicals_formed": "COC(=O)c1[c]nc(C(C)C)nc1 + [H]", "enthalpy_of_homolysis_kj_per_mol": 448}
{"bond": "C-C", "radicals_formed": "CO[C]=O + CC(C)c1nc[c]cn1", "enthalpy_of_homolysis_kj_per_mol": 454}

### COC(=O)c1cnc(C(F)(F)F)nc1

{"bond": "C-O", "radicals_formed": "[CH3] + [O]C(=O)c1cnc(C(F)(F)F)nc1", "enthalpy_of_homolysis_kj_per_mol": 380}
{"bond": "C-H", "radicals_formed": "[CH2]OC(=O)c1cnc(C(F)(F)F)nc1 + [H]", "enthalpy_of_homolysis_kj_per_mol": 418}
{"bond": "C-O", "radicals_formed": "C[O] + O=[C]c1cnc(C(F)(F)F)nc1", "enthalpy_of_homolysis_kj_per_mol": 429}
{"bond": "C-C", "radicals_formed": "COC(=O)c1cn[c]nc1 + F[C](F)F", "enthalpy_of_homolysis_kj_per_mol": 431}
{"bond": "C-C", "radicals_formed": "CO[C]=O + FC(F)(F)c1nc[c]cn1", "enthalpy_of_homolysis_kj_per_mol": 452}
{"bond": "C-H", "radicals_formed": "COC(=O)c1[c]nc(C(F)(F)F)nc1 + [H]", "enthalpy_of_homolysis_kj_per_mol": 455}
{"bond": "C-F", "radicals_formed": "COC(=O)c1cnc([C](F)F)nc1 + [F]", "enthalpy_of_homolysis_kj_per_mol": 485}

### COC(=O)c1cnc(C(N)=O)nc1

{"bond": "C-O", "radicals_formed": "[CH3] + NC(=O)c1ncc(C([O])=O)cn1", "enthalpy_of_homolysis_kj_per_mol": 378}
{"bond": "C-C", "radicals_formed": "COC(=O)c1cn[c]nc1 + N[C]=O", "enthalpy_of_homolysis_kj_per_mol": 403}
{"bond": "C-H", "radicals_formed": "[CH2]OC(=O)c1cnc(C(N)=O)nc1 + [H]", "enthalpy_of_homolysis_kj_per_mol": 418}
{"bond": "C-N", "radicals_formed": "COC(=O)c1cnc([C]=O)nc1 + [NH2]", "enthalpy_of_homolysis_kj_per_mol": 426}
{"bond": "C-O", "radicals_formed": "C[O] + NC(=O)c1ncc([C]=O)cn1", "enthalpy_of_homolysis_kj_per_mol": 427}
{"bond": "C-H", "radicals_formed": "COC(=O)c1[c]nc(C(N)=O)nc1 + [H]", "enthalpy_of_homolysis_kj_per_mol": 450}
{"bond": "C-C", "radicals_formed": "CO[C]=O + NC(=O)c1nc[c]cn1", "enthalpy_of_homolysis_kj_per_mol": 453}
{"bond": "N-H", "radicals_formed": "COC(=O)c1cnc(C([NH])=O)nc1 + [H]", "enthalpy_of_homolysis_kj_per_mol": 485}

### COC(=O)c1cnc(C)nc1

{"bond": "C-O", "radicals_formed": "[CH3] + Cc1ncc(C([O])=O)cn1", "enthalpy_of_homolysis_kj_per_mol": 374}
{"bond": "C-H", "radicals_formed": "[CH2]c1ncc(C(=O)OC)cn1 + [H]", "enthalpy_of_homolysis_kj_per_mol": 385}
{"bond": "C-H", "radicals_formed": "[CH2]OC(=O)c1cnc(C)nc1 + [H]", "enthalpy_of_homolysis_kj_per_mol": 417}
{"bond": "C-O", "radicals_formed": "C[O] + Cc1ncc([C]=O)cn1", "enthalpy_of_homolysis_kj_per_mol": 424}
{"bond": "C-C", "radicals_formed": "COC(=O)c1cn[c]nc1 + [CH3]", "enthalpy_of_homolysis_kj_per_mol": 433}
{"bond": "C-H", "radicals_formed": "COC(=O)c1[c]nc(C)nc1 + [H]", "enthalpy_of_homolysis_kj_per_mol": 448}
{"bond": "C-C", "radicals_formed": "CO[C]=O + Cc1nc[c]cn1", "enthalpy_of_homolysis_kj_per_mol": 455}